**Molecules in contact (calculated, isolated molecules, best geometry found, against the relaxed molecules far apart, machine-learned potential, ±0.004 eV)**

pair: interaction energy (eV) | closest contact
N=C(O)CCO with C (methane): -0.014 | H···H 2.18 Å
CN(C)C (trimethylamine) with [H][H] (hydrogen): -0.053 | N···H 2.59 Å
N/N=C/CF with c1ccoc1 (furan): -0.197 | H···O 2.63 Å
CS[C@@H]1C=C1Br with CC#N (acetonitrile): -0.237 | H···N 2.61 Å
C=CCC(=O)Cl with Cc1ccccc1 (toluene): -0.268 | O···H 2.64 Å
[C-]#[N+]CC(=O)O with COC=O (methyl formate): -0.318 | H···O 2.43 Å
OC=O with CSSC (dimethyl disulfide): -0.333 | H···S 2.30 Å
COC(C)=C=O with O=c1cccc[nH]1 (2-pyridone): -0.344 | O···H 1.91 Å

18
N=C(O)CCO and C, interaction energy -0.014 eV
N -0.3444 1.4333 -0.6552
C 0.0279 0.2218 -0.6148
O 0.6973 -0.2338 0.4667
C -0.1717 -0.8558 -1.6362
C -0.9415 -2.0369 -1.0747
O -1.1057 -2.9570 -2.1431
H -0.8332 1.6251 -1.5219
H 0.7890 0.5170 1.0674
H -0.7073 -0.4500 -2.4918
H 0.8020 -1.2077 -1.9785
H -0.3852 -2.4833 -0.2497
H -1.9117 -1.7019 -0.6967
H -1.5441 -3.7392 -1.8060
C 1.1241 2.3710 2.6637
H 0.5816 2.5834 1.7453
H 1.2857 3.2972 3.2070
H 0.5476 1.6907 3.2861
H 2.0896 1.9262 2.4324

15
CN(C)C and [H][H], interaction energy -0.053 eV
C 1.1961 -0.2515 0.5471
N -0.1296 0.1472 0.1172
C -1.0731 0.0233 1.2108
C -0.5547 -0.6585 -1.0101
H 1.2311 -1.3070 0.8616
H 1.5112 0.3666 1.3861
H 1.9046 -0.1133 -0.2684
H -0.7552 0.6496 2.0425
H -2.0582 0.3544 0.8863
H -1.1580 -1.0145 1.5713
H -0.6064 -1.7300 -0.7585
H -1.5403 -0.3361 -1.3420
H 0.1447 -0.5337 -1.8355
H 0.7593 2.0274 -1.4316
H 1.1283 2.3761 -1.9767

19
N/N=C/CF and c1ccoc1, interaction energy -0.197 eV
N 1.9182 -0.2593 1.1570
N 1.9734 0.7395 0.2152
C 0.9310 1.4637 0.0842
C 0.9559 2.5837 -0.8907
F 0.0027 2.3529 -1.8875
H 0.9913 -0.6558 1.2759
H 2.5913 -0.9701 0.9238
H 0.0177 1.2830 0.6525
H 0.6953 3.5348 -0.4279
H 1.9344 2.6449 -1.3593
C -0.7617 -1.8352 -0.7112
C -1.1342 -2.2311 0.6160
C -1.9161 -1.2339 1.0978
O -2.0601 -0.2493 0.1716
C -1.3500 -0.6336 -0.9237
H -0.1432 -2.3718 -1.4078
H -0.8685 -3.1367 1.1314
H -2.4354 -1.0860 2.0261
H -1.3417 0.0604 -1.7434